Bond dissociation enthalpies, calculated (isolated molecules, 298.15 K, ±0.6 kcal/mol)

CC(C)CNC(=O)c1cccc(C#N)c1

bond	radicals formed	bond dissociation enthalpy (kcal/mol)
C-C	CC(C)CNC(=O)c1c[c]ccc1 + [C]#N	133.2
C-H	CC(C)CNC(=O)c1cc[c]c(C#N)c1 + hydrogen atom, [H]	114.7
C-H	CC(C)CNC(=O)c1c[c]cc(C#N)c1 + hydrogen atom, [H]	113.5
C-H	CC(C)CNC(=O)c1[c]c(C#N)ccc1 + hydrogen atom, [H]	112.3
C-H	CC(C)CNC(=O)c1[c]ccc(C#N)c1 + hydrogen atom, [H]	111.4
N-H	CC(C)C[N]C(=O)c1cccc(C#N)c1 + hydrogen atom, [H]	106.3
C-H	[CH2]C(C)CNC(=O)c1cccc(C#N)c1 + hydrogen atom, [H]	101.8
C-C	CC(C)CN[C]=O + N#Cc1c[c]ccc1	101.2
C-N	CC(C)C[NH] + N#Cc1cccc([C]=O)c1	97.7
C-H	C[C](C)CNC(=O)c1cccc(C#N)c1 + hydrogen atom, [H]	97.5
C-N	[CH2]C(C)C + N#Cc1cccc(C([NH])=O)c1	96.1
C-H	CC(C)[CH]NC(=O)c1cccc(C#N)c1 + hydrogen atom, [H]	93.5
C-C	methyl radical, [CH3] + C[CH]CNC(=O)c1cccc(C#N)c1	89.7
C-C	isopropyl radical, C[CH]C + [CH2]NC(=O)c1cccc(C#N)c1	82.2

CC(C)CNC(=O)c1cccc(C(C)(C)C)c1

bond	radicals formed	bond dissociation enthalpy (kcal/mol)
C-H	CC(C)CNC(=O)c1c[c]cc(C(C)(C)C)c1 + hydrogen atom, [H]	112.5
C-H	CC(C)CNC(=O)c1cc[c]c(C(C)(C)C)c1 + hydrogen atom, [H]	111.5
C-H	CC(C)CNC(=O)c1[c]ccc(C(C)(C)C)c1 + hydrogen atom, [H]	110.9
C-H	CC(C)CNC(=O)c1[c]c(C(C)(C)C)ccc1 + hydrogen atom, [H]	109.3
N-H	CC(C)C[N]C(=O)c1cccc(C(C)(C)C)c1 + hydrogen atom, [H]	106.1
C-H	[CH2]C(C)(C)c1cccc(C(=O)NCC(C)C)c1 + hydrogen atom, [H]	102.3
C-H	[CH2]C(C)CNC(=O)c1cccc(C(C)(C)C)c1 + hydrogen atom, [H]	101.7
C-C	CC(C)CN[C]=O + CC(C)(C)c1c[c]ccc1	101.3
C-C	CC(C)CNC(=O)c1c[c]ccc1 + tert-butyl radical, C[C](C)C	98.8
C-H	C[C](C)CNC(=O)c1cccc(C(C)(C)C)c1 + hydrogen atom, [H]	97.5
C-N	CC(C)C[NH] + CC(C)(C)c1cccc([C]=O)c1	96.4
C-N	[CH2]C(C)C + CC(C)(C)c1cccc(C([NH])=O)c1	95.2
C-H	CC(C)[CH]NC(=O)c1cccc(C(C)(C)C)c1 + hydrogen atom, [H]	93.5
C-C	methyl radical, [CH3] + C[CH]CNC(=O)c1cccc(C(C)(C)C)c1	89.2
C-C	isopropyl radical, C[CH]C + [CH2]NC(=O)c1cccc(C(C)(C)C)c1	81.9
C-C	C[C](C)c1cccc(C(=O)NCC(C)C)c1 + methyl radical, [CH3]	76.1

CC(C)CNC(=O)c1cccc(C(F)(F)F)c1

bond	radicals formed	bond dissociation enthalpy (kcal/mol)
C-F	CC(C)CNC(=O)c1cccc([C](F)F)c1 + fluorine atom, [F]	119.4
C-H	CC(C)CNC(=O)c1cc[c]c(C(F)(F)F)c1 + hydrogen atom, [H]	114.3
C-H	CC(C)CNC(=O)c1c[c]cc(C(F)(F)F)c1 + hydrogen atom, [H]	113.4
C-H	CC(C)CNC(=O)c1[c]c(C(F)(F)F)ccc1 + hydrogen atom, [H]	111.9
C-H	CC(C)CNC(=O)c1[c]ccc(C(F)(F)F)c1 + hydrogen atom, [H]	111.4
C-C	CC(C)CNC(=O)c1c[c]ccc1 + F[C](F)F	110.3
N-H	CC(C)C[N]C(=O)c1cccc(C(F)(F)F)c1 + hydrogen atom, [H]	106.4
C-H	[CH2]C(C)CNC(=O)c1cccc(C(F)(F)F)c1 + hydrogen atom, [H]	101.8
C-C	CC(C)CN[C]=O + FC(F)(F)c1c[c]ccc1	101.4
C-H	C[C](C)CNC(=O)c1cccc(C(F)(F)F)c1 + hydrogen atom, [H]	97.5
C-N	CC(C)C[NH] + O=[C]c1cccc(C(F)(F)F)c1	97.4
C-N	[CH2]C(C)C + [NH]C(=O)c1cccc(C(F)(F)F)c1	96.0
C-H	CC(C)[CH]NC(=O)c1cccc(C(F)(F)F)c1 + hydrogen atom, [H]	93.9
C-C	methyl radical, [CH3] + C[CH]CNC(=O)c1cccc(C(F)(F)F)c1	89.2
C-C	isopropyl radical, C[CH]C + [CH2]NC(=O)c1cccc(C(F)(F)F)c1	82.2

CC(C)CNC(=O)c1cccc(C2CC2)c1

bond	radicals formed	bond dissociation enthalpy (kcal/mol)
C-C	CC(C)CNC(=O)c1c[c]ccc1 + [CH]1CC1	112.9
C-H	CC(C)CNC(=O)c1c[c]cc(C2CC2)c1 + hydrogen atom, [H]	112.4
C-H	CC(C)CNC(=O)c1cc[c]c(C2CC2)c1 + hydrogen atom, [H]	112.2
C-H	CC(C)CNC(=O)c1[c]ccc(C2CC2)c1 + hydrogen atom, [H]	111.0
C-H	CC(C)CNC(=O)c1[c]c(C2CC2)ccc1 + hydrogen atom, [H]	110.8
C-H	CC(C)CNC(=O)c1cccc(C2[CH]C2)c1 + hydrogen atom, [H]	108.3
N-H	CC(C)C[N]C(=O)c1cccc(C2CC2)c1 + hydrogen atom, [H]	105.5
C-H	[CH2]C(C)CNC(=O)c1cccc(C2CC2)c1 + hydrogen atom, [H]	101.9
C-C	CC(C)CN[C]=O + [c]1cccc(C2CC2)c1	101.2
C-H	CC(C)CNC(=O)c1cccc([C]2CC2)c1 + hydrogen atom, [H]	97.9
C-H	C[C](C)CNC(=O)c1cccc(C2CC2)c1 + hydrogen atom, [H]	97.4
C-N	CC(C)C[NH] + O=[C]c1cccc(C2CC2)c1	96.1
C-N	[CH2]C(C)C + [NH]C(=O)c1cccc(C2CC2)c1	95.2
C-H	CC(C)[CH]NC(=O)c1cccc(C2CC2)c1 + hydrogen atom, [H]	93.6
C-C	methyl radical, [CH3] + C[CH]CNC(=O)c1cccc(C2CC2)c1	89.4
C-C	isopropyl radical, C[CH]C + [CH2]NC(=O)c1cccc(C2CC2)c1	81.6

CC(C)CNC(=O)c1cccc(CO)c1

bond	radicals formed	bond dissociation enthalpy (kcal/mol)
C-H	CC(C)CNC(=O)c1cc[c]c(CO)c1 + hydrogen atom, [H]	112.7
C-H	CC(C)CNC(=O)c1c[c]cc(CO)c1 + hydrogen atom, [H]	112.4
C-H	CC(C)CNC(=O)c1[c]c(CO)ccc1 + hydrogen atom, [H]	111.0
C-H	CC(C)CNC(=O)c1[c]ccc(CO)c1 + hydrogen atom, [H]	110.8
N-H	CC(C)C[N]C(=O)c1cccc(CO)c1 + hydrogen atom, [H]	105.9
O-H	CC(C)CNC(=O)c1cccc(C[O])c1 + hydrogen atom, [H]	104.5
C-H	[CH2]C(C)CNC(=O)c1cccc(CO)c1 + hydrogen atom, [H]	101.3
C-C	CC(C)CN[C]=O + OCc1c[c]ccc1	100.8
C-C	CC(C)CNC(=O)c1c[c]ccc1 + [CH2]O	99.0
C-H	C[C](C)CNC(=O)c1cccc(CO)c1 + hydrogen atom, [H]	97.5
C-N	CC(C)C[NH] + O=[C]c1cccc(CO)c1	96.1
C-N	[CH2]C(C)C + [NH]C(=O)c1cccc(CO)c1	95.0
C-H	CC(C)[CH]NC(=O)c1cccc(CO)c1 + hydrogen atom, [H]	92.9
C-C	methyl radical, [CH3] + C[CH]CNC(=O)c1cccc(CO)c1	88.8
C-H	CC(C)CNC(=O)c1cccc([CH]O)c1 + hydrogen atom, [H]	83.0
C-C	isopropyl radical, C[CH]C + [CH2]NC(=O)c1cccc(CO)c1	81.5
C-O	[CH2]c1cccc(C(=O)NCC(C)C)c1 + hydroxyl radical, [OH]	81.2

CC(C)CNC(=O)c1cccc(Cl)c1

bond	radicals formed	bond dissociation enthalpy (kcal/mol)
C-H	CC(C)CNC(=O)c1cc[c]c(Cl)c1 + hydrogen atom, [H]	114.6
C-H	CC(C)CNC(=O)c1c[c]cc(Cl)c1 + hydrogen atom, [H]	113.0
C-H	CC(C)CNC(=O)c1[c]c(Cl)ccc1 + hydrogen atom, [H]	112.3
C-H	CC(C)CNC(=O)c1[c]ccc(Cl)c1 + hydrogen atom, [H]	111.5
N-H	CC(C)C[N]C(=O)c1cccc(Cl)c1 + hydrogen atom, [H]	106.3
C-H	[CH2]C(C)CNC(=O)c1cccc(Cl)c1 + hydrogen atom, [H]	101.8
C-C	CC(C)CN[C]=O + Clc1c[c]ccc1	100.9
C-H	C[C](C)CNC(=O)c1cccc(Cl)c1 + hydrogen atom, [H]	97.5
C-N	CC(C)C[NH] + O=[C]c1cccc(Cl)c1	96.9
C-Cl	CC(C)CNC(=O)c1c[c]ccc1 + chlorine atom, [Cl]	96.7
C-N	[CH2]C(C)C + [NH]C(=O)c1cccc(Cl)c1	95.7
C-H	CC(C)[CH]NC(=O)c1cccc(Cl)c1 + hydrogen atom, [H]	93.5
C-C	methyl radical, [CH3] + C[CH]CNC(=O)c1cccc(Cl)c1	89.6
C-C	isopropyl radical, C[CH]C + [CH2]NC(=O)c1cccc(Cl)c1	82.1

CC(C)CNC(=O)c1cccc(F)c1

bond	radicals formed	bond dissociation enthalpy (kcal/mol)
C-F	CC(C)CNC(=O)c1c[c]ccc1 + fluorine atom, [F]	126.4
C-H	CC(C)CNC(=O)c1cc[c]c(F)c1 + hydrogen atom, [H]	115.4
C-H	CC(C)CNC(=O)c1[c]c(F)ccc1 + hydrogen atom, [H]	113.4
C-H	CC(C)CNC(=O)c1c[c]cc(F)c1 + hydrogen atom, [H]	113.1
C-H	CC(C)CNC(=O)c1[c]ccc(F)c1 + hydrogen atom, [H]	111.7
N-H	CC(C)C[N]C(=O)c1cccc(F)c1 + hydrogen atom, [H]	106.3
C-H	[CH2]C(C)CNC(=O)c1cccc(F)c1 + hydrogen atom, [H]	102.0
C-C	CC(C)CN[C]=O + Fc1c[c]ccc1	101.0
C-H	C[C](C)CNC(=O)c1cccc(F)c1 + hydrogen atom, [H]	97.9
C-N	CC(C)C[NH] + O=[C]c1cccc(F)c1	96.9
C-N	[CH2]C(C)C + [NH]C(=O)c1cccc(F)c1	95.6
C-H	CC(C)[CH]NC(=O)c1cccc(F)c1 + hydrogen atom, [H]	93.5
C-C	methyl radical, [CH3] + C[CH]CNC(=O)c1cccc(F)c1	89.5
C-C	isopropyl radical, C[CH]C + [CH2]NC(=O)c1cccc(F)c1	82.1

CC(C)CNC(=O)c1cccc(N(C)C)c1

bond	radicals formed	bond dissociation enthalpy (kcal/mol)
C-H	CC(C)CNC(=O)c1c[c]cc(N(C)C)c1 + hydrogen atom, [H]	112.3
C-H	CC(C)CNC(=O)c1[c]ccc(N(C)C)c1 + hydrogen atom, [H]	111.7
C-H	CC(C)CNC(=O)c1cc[c]c(N(C)C)c1 + hydrogen atom, [H]	111.4
C-H	CC(C)CNC(=O)c1[c]c(N(C)C)ccc1 + hydrogen atom, [H]	110.4
N-H	CC(C)C[N]C(=O)c1cccc(N(C)C)c1 + hydrogen atom, [H]	106.2
C-H	[CH2]C(C)CNC(=O)c1cccc(N(C)C)c1 + hydrogen atom, [H]	101.6
C-C	CC(C)CN[C]=O + CN(C)c1c[c]ccc1	101.5
C-H	C[C](C)CNC(=O)c1cccc(N(C)C)c1 + hydrogen atom, [H]	97.4
C-N	CC(C)C[NH] + CN(C)c1cccc([C]=O)c1	96.3
C-N	CC(C)CNC(=O)c1c[c]ccc1 + C[N]C	95.3
C-N	[CH2]C(C)C + CN(C)c1cccc(C([NH])=O)c1	95.2
C-H	CC(C)[CH]NC(=O)c1cccc(N(C)C)c1 + hydrogen atom, [H]	93.9
C-H	[CH2]N(C)c1cccc(C(=O)NCC(C)C)c1 + hydrogen atom, [H]	90.1
C-C	methyl radical, [CH3] + C[CH]CNC(=O)c1cccc(N(C)C)c1	89.1
C-C	isopropyl radical, C[CH]C + [CH2]NC(=O)c1cccc(N(C)C)c1	81.7
C-N	C[N]c1cccc(C(=O)NCC(C)C)c1 + methyl radical, [CH3]	70.3